# Computed effects of one substituent (isolated molecules, 298.15 K, machine-learned potential, ±0.02 eV)

## Bond dissociation enthalpy

| substituent | molecule | product | bond dissociation enthalpy (eV) |
| --- | --- | --- | --- |
| ethyl | CCCC(O)Cc1ccccc1 | CCC[CH]O + [CH2]c1ccccc1 | 3.290 |
| cyclopropyl | OC(Cc1ccccc1)CC1CC1 | O[CH]CC1CC1 + [CH2]c1ccccc1 | 3.273 |
| tert-butyl | CC(C)(C)CC(O)Cc1ccccc1 | CC(C)(C)C[CH]O + [CH2]c1ccccc1 | 3.240 |
| fluoro | OC(CF)Cc1ccccc1 | O[CH]CF + [CH2]c1ccccc1 | 3.259 |
| phenyl | OC(Cc1ccccc1)Cc1ccccc1 | O[CH]Cc1ccccc1 + [CH2]c1ccccc1 | 3.294 |
| carbamoyl | NC(=O)CC(O)Cc1ccccc1 | NC(=O)C[CH]O + [CH2]c1ccccc1 | 3.244 |
| methoxy | COCC(O)Cc1ccccc1 | COC[CH]O + [CH2]c1ccccc1 | 3.260 |
| hydroxy | OCC(O)Cc1ccccc1 | O[CH]CO + [CH2]c1ccccc1 | 3.271 |
| ethynyl | C#CCC(O)Cc1ccccc1 | C#CC[CH]O + [CH2]c1ccccc1 | 3.312 |
| benzyl | OC(CCc1ccccc1)Cc1ccccc1 | O[CH]CCc1ccccc1 + [CH2]c1ccccc1 | 3.311 |
| trifluoromethyl | OC(Cc1ccccc1)CC(F)(F)F | O[CH]CC(F)(F)F + [CH2]c1ccccc1 | 3.274 |
| hydroxymethyl | OCCC(O)Cc1ccccc1 | O[CH]CCO + [CH2]c1ccccc1 | 3.212 |

## Deprotonation enthalpy

| substituent | molecule | product | deprotonation enthalpy (eV) |
| --- | --- | --- | --- |
| acetoxy | CC(=O)OCNC(=O)NCC(N)=O | CC(=O)OCNC(=O)N[CH-]C(N)=O | 15.548 |
| bromo | NC(=O)CNC(=O)NCBr | NC(=O)[CH-]NC(=O)NCBr | 15.333 |
| cyano | N#CCNC(=O)NCC(N)=O | N#CCNC(=O)N[CH-]C(N)=O | 15.210 |
| hydroxy | NC(=O)CNC(=O)NCO | NC(=O)[CH-]NC(=O)NCO | 15.516 |
| mercapto | NC(=O)CNC(=O)NCS | NC(=O)[CH-]NC(=O)NCS | 15.406 |
| nitro | NC(=O)CNC(=O)NC[N+](=O)[O-] | NC(=O)[CH-]NC(=O)NC[N+](=O)[O-] | 15.221 |
| amino | NCNC(=O)NCC(N)=O | NCNC(=O)N[CH-]C(N)=O | 15.576 |
| hydroxymethyl | NC(=O)CNC(=O)NCCO | NC(=O)[CH-]NC(=O)NCCO | 15.372 |
| trifluoromethyl | NC(=O)CNC(=O)NCC(F)(F)F | NC(=O)[CH-]NC(=O)NCC(F)(F)F | 15.397 |
| acetamido | CC(=O)NCNC(=O)NCC(N)=O | CC(=O)NCNC(=O)N[CH-]C(N)=O | 15.184 |
| phenyl | NC(=O)CNC(=O)NCc1ccccc1 | NC(=O)[CH-]NC(=O)NCc1ccccc1 | 15.591 |
| methyl | CCNC(=O)NCC(N)=O | CCNC(=O)N[CH-]C(N)=O | 15.653 |